Calculated positions (bohr), displacements from the relaxed shape (bohr), forces (hartree/bohr, ±0.00018) and work on the way back, half of force times distance (hartree), distorted molecules. Atoms in the order of the SMILES, hydrogens last

# C=CCc1cccc(CBr)c1

atom x y z dx dy dz Fx Fy Fz work
C1 -3.644 0.965 3.939 -0.032 -0.060 0.029 0.0508 -0.0238 -0.0406 0.0007
C2 -2.017 -0.602 5.114 0.012 0.010 0.134 -0.0086 -0.0099 -0.0181 0.0013
C3 0.006 -2.047 3.743 -0.050 -0.029 0.096 0.0385 -0.0324 -0.0399 0.0024
C4 0.269 -1.520 0.786 0.035 -0.047 -0.082 0.0844 0.1156 0.1640 0.0080
C5 -1.048 -2.907 -0.521 0.023 0.038 0.362 -0.1269 -0.1356 -0.2264 0.0450
C6 -0.838 -2.392 -3.377 0.114 0.004 0.074 -0.0203 -0.0251 0.0066 0.0010
C7 0.572 -0.293 -4.187 0.097 0.070 0.111 -0.0836 -0.0829 -0.1250 0.0139
C8 1.738 1.222 -2.673 -0.055 0.093 -0.100 0.0401 0.0087 0.1238 0.0069
C9 3.329 3.202 -3.327 0.004 -0.113 0.135 -0.0383 0.0399 -0.1283 0.0110
Br10 1.173 6.396 -3.510 -0.107 -0.010 0.126 0.0081 -0.0067 -0.0020 0.0005
C11 1.721 0.595 -0.115 0.064 0.033 -0.109 -0.0059 -0.0113 0.0298 0.0020
H12 -3.449 1.419 1.874 0.057 -0.061 -0.046 0.0003 -0.0073 0.0241 0.0003
H13 -5.098 1.837 4.835 -0.044 -0.118 -0.182 -0.0395 0.0237 0.0295 0.0032
H14 -2.259 -1.179 7.064 -0.056 -0.175 0.079 -0.0017 0.0071 0.0016 0.0005
H15 -0.165 -4.331 3.723 0.057 -0.287 -0.216 -0.0017 0.0550 0.0143 0.0095
H16 1.969 -1.609 4.372 0.120 -0.054 -0.190 -0.0152 -0.0052 0.0117 0.0019
H17 -2.468 -4.631 -0.280 -0.283 -0.101 -0.050 0.0383 0.0425 0.0157 0.0080
H18 -1.854 -3.746 -4.940 0.112 -0.188 -0.152 0.0266 0.0382 0.0458 0.0056
H19 0.485 0.133 -6.341 -0.080 0.059 -0.049 0.0064 -0.0083 0.0392 0.0015
H20 4.150 3.026 -5.298 0.110 -0.024 0.066 -0.0138 0.0031 0.0211 0.0001
H21 4.697 3.746 -2.237 -0.164 -0.022 -0.053 0.0735 0.0240 0.0729 0.0082
H22 2.784 1.695 1.356 0.116 -0.037 0.020 -0.0115 -0.0095 -0.0200 0.0007

Sum of the work: 0.1321 hartree. Energy above the relaxed shape: 0.1302 hartree

# C#C/C=N/OC(=O)CB(O)O

atom x y z dx dy dz Fx Fy Fz work
C1 6.641 1.783 -3.113 0.294 -0.062 0.108 -0.0964 -0.0434 0.1261 0.0060
C2 5.130 1.143 -1.207 -0.078 -0.018 0.163 0.2119 0.1308 -0.3240 0.0358
C3 3.944 0.307 0.520 -0.034 -0.012 -0.348 -0.1122 -0.1512 0.3168 0.0523
N4 1.555 0.205 1.151 -0.005 -0.186 0.176 -0.0024 0.0405 -0.0725 0.0101
O5 0.849 -0.456 3.432 0.085 0.069 0.118 0.0039 -0.0156 0.0190 -0.0007
C6 -1.924 -0.482 3.641 -0.078 0.107 0.080 0.0971 0.0807 -0.1956 0.0073
O7 -2.663 -1.227 5.404 -0.015 0.254 -0.066 -0.0883 -0.0858 0.2001 0.0168
C8 -3.270 0.651 1.417 0.083 0.166 -0.008 -0.0229 -0.0016 -0.0156 0.0010
B9 -3.170 -0.961 -1.252 -0.247 -0.003 -0.089 0.0756 -0.0322 0.0549 0.0117
O10 -3.107 0.290 -3.420 0.101 0.132 0.049 0.0281 -0.1840 -0.0494 0.0119
O11 -2.129 -3.488 -1.068 0.258 -0.022 0.000 -0.0393 0.0892 0.0847 0.0061
H12 7.139 2.628 -4.804 -0.187 0.175 0.059 0.0123 0.0108 -0.0210 0.0008
H13 5.166 -0.786 2.436 0.078 -0.410 -0.008 -0.0210 0.0322 -0.0519 0.0072
H14 -5.277 0.546 1.990 0.047 0.182 -0.017 0.0065 0.0096 0.0030 -0.0010
H15 -2.646 2.685 1.210 0.216 0.213 0.017 -0.0089 -0.0251 -0.0023 0.0037
H16 -3.480 1.798 -3.158 0.045 -0.135 0.227 -0.0460 0.1934 0.0229 0.0115
H17 -2.186 -4.170 -2.587 0.007 0.015 0.135 0.0022 -0.0481 -0.0953 0.0068

Sum of the work: 0.1874 hartree. Energy above the relaxed shape: 0.1861 hartree